# Computed deprotonation enthalpies (isolated molecules, 298.15 K, ±2 kJ/mol)

## N#CCC(=O)NCCc1ccccc1

ion formed,atom,deprotonation enthalpy (kJ/mol)
N#C[CH-]C(=O)NCCc1ccccc1,C,1428.7
N#CCC(=O)[N-]CCc1ccccc1,N,1445.6

## N#CCC(=O)NCF

ion formed,atom,deprotonation enthalpy (kJ/mol)
N#C[CH-]C(=O)NCF,C,1408.0
N#CCC(=O)[N-]CF,N,1425.9